**Reaction enthalpies from bond strengths (calculated, gas phase, 298.15 K, bond dissociation enthalpies in kJ/mol, ±2 kJ/mol)**

C=CC=C(C(=O)C(F)(F)F)S(C)=O + F (hydrogen fluoride) -> C=CC=C(C(=O)F)S(C)=O + FC(F)F (fluoroform)
Broken: C-C in C=CC=C(C(=O)C(F)(F)F)S(C)=O 332.4, F-H in F (hydrogen fluoride) 570.3
Formed: C-F in C=CC=C(C(=O)F)S(C)=O 492.3, C-H in FC(F)F (fluoroform) 446.1
ΔH = 902.7 - 938.4 = -35.7 kJ/mol